Calculated reaction energies (isolated molecules, 298.15 K, ±2 kJ/mol):

reaction,type,reaction enthalpy (kJ/mol)
N#CC1(Cl)CNCC1S + Cl (hydrogen chloride) → N#CC1CNCC1S + ClCl (chlorine),reverse of the chlorination of a saturated carbon,109
N#CC1CNC(Cl)C1S + Cl (hydrogen chloride) → N#CC1CNCC1S + ClCl (chlorine),reverse of the chlorination of a saturated carbon,145
C#N (hydrogen cyanide) + CC1CNCC1S → N#CC1CNCC1S + C (methane),reverse of the exchange of groups with methane,-36
NC(=O)C1CNCC1S → N#CC1CNCC1S + O (water),reverse of the addition of water to the C≡N bond,78
N#CC1CNC(Cl)O1 + Cl (hydrogen chloride) → N#CC1CNCO1 + ClCl (chlorine),reverse of the chlorination of a saturated carbon,137
NC(=O)C1CNCO1 → N#CC1CNCO1 + O (water),reverse of the addition of water to the C≡N bond,96
C#N (hydrogen cyanide) + CC1CNCO1 → N#CC1CNCO1 + C (methane),reverse of the exchange of groups with methane,-21
N#CC1(Cl)CNCO1 + Cl (hydrogen chloride) → N#CC1CNCO1 + ClCl (chlorine),reverse of the chlorination of a saturated carbon,119
N#CC1CSC(N)(Br)S1 + Br (hydrogen bromide) → N#CC1CSC(Br)(Br)S1 + N (ammonia),reverse of the exchange of bromine for amino,30
N#CC1SC(Br)(Br)SC1Cl + Cl (hydrogen chloride) → N#CC1CSC(Br)(Br)S1 + ClCl (chlorine),reverse of the chlorination of a saturated carbon,104
N#CC1(Cl)CSC(Br)(Br)S1 + Cl (hydrogen chloride) → N#CC1CSC(Br)(Br)S1 + ClCl (chlorine),reverse of the chlorination of a saturated carbon,96
C#N (hydrogen cyanide) + CC1CSC(Br)(Br)S1 → N#CC1CSC(Br)(Br)S1 + C (methane),reverse of the exchange of groups with methane,-11